**Computed isomers (gas phase, 298.15 K)**

C9H8ClFO (±0.2 kcal/mol):

isomer,enthalpy above the lowest of these (kcal/mol)
O[C@@H](/C=C\Cl)c1ccc(F)cc1,0.0
O[C@@H](/C=C/Cl)c1ccc(F)cc1,0.0

C13H24N2O3 (±0.3 kcal/mol):

isomer,enthalpy above the lowest of these (kcal/mol)
CO[C@@H]1CCN[C@@]1(O)O[C@H]1CCC[C@H]2CCN[C@@H]21,3.3
CO[C@@H]1CCN[C@@]1(O)O[C@H]1CCC[C@@H]2CCN[C@@H]21,0.9
CO[C@@H]1CCN[C@@]1(O)O[C@@H]1CCC[C@@H]2CCN[C@@H]21,0.0
CO[C@@H]1CCN[C@@]1(O)O[C@@H]1CCC[C@H]2CCN[C@H]21,0.2

C7H15NO2S (±0.2 kcal/mol):

isomer,enthalpy above the lowest of these (kcal/mol)
C[S@@](=O)C[C@@](N)(O)C1CCC1,0.0
C[S@@](=O)C[C@](N)(O)C1CCC1,0.1

C3H5N5O (±0.4 kcal/mol):

isomer,enthalpy above the lowest of these (kcal/mol)
Nc1ncnc(NO)n1,22.0
NC(=O)Cc1nn[nH]n1,19.1
O/N=C\Cc1nn[nH]n1,72.1
CC(=O)Nc1nnn[nH]1,21.3
Nc1cnn(/C=N\O)n1,66.6
C=Cn1nnc(NO)n1,87.8
NC(=O)n1cnnc1N,0.0
C=CN(N)c1nnon1,103.0
Nc1nncnc1NO,59.1
Nc1ncn(/C=N\O)n1,47.5
CC(=O)Nc1nn[nH]n1,25.2
NC(=O)Cn1ncnn1,25.1

C10H15F3O4 (±0.7 kcal/mol):

isomer,enthalpy above the lowest of these (kcal/mol)
CO[C@@H]1C[C@@H](OC)[C@@H](C=O)[C@H](OC(F)(F)F)C1,15.7
COC(=O)[C@@H]1CO[C@@H](C(F)(F)F)[C@@H]1OC(C)C,0.0

C9H7FN2O2 (±0.6 kcal/mol):

isomer,enthalpy above the lowest of these (kcal/mol)
N#C[C@@H](C[N+](=O)[O-])c1ccc(F)cc1,63.0
N#C[C@@H](F)Cc1ccc([N+](=O)[O-])cc1,65.6
N#C[C@@H](Nc1ccc(F)cc1)C(=O)O,0.0
N#C[C@@H](CF)c1ccc([N+](=O)[O-])cc1,64.5
OCc1cnnc2c(F)ccc(O)c12,24.4

C11H19NO3 (±0.7 kcal/mol):

isomer,enthalpy above the lowest of these (kcal/mol)
COC(=O)[C@@H]1CC[C@H]2CCOC[C@]2(N)C1,12.9
COC(=O)[C@@H]1CCN(C(C)(C)C)C(=O)C1,5.5
CC(=O)O[C@@H]1CCN(C(C)(C)C)C(=O)C1,0.0
CC(=O)ON1CC[C@@H](C(C)(C)C)CC1=O,31.6
COC(=O)N1CC[C@@H](C(C)(C)C)CC1=O,2.3

C8H11FO3 (±0.5 kcal/mol):

isomer,enthalpy above the lowest of these (kcal/mol)
C=CCCC(=O)OC(=O)CCF,12.7
CC(=O)C[C@@H]1COC(=O)[C@H]1CF,0.0
CC(=O)CCC(=O)C(=O)CCF,12.7
CC(=O)O[C@@H]1CC[C@@H](CF)C1=O,0.5